A distorted molecule: calculated positions (Å) and forces (kJ/mol/Å, ±0.9); atoms in the order of the SMILES, hydrogens last

NC(=O)[C@H]1CCC=C[C@@H]1Cl

Energy above the relaxed shape: 52.9 kJ/mol

atom x y z Fx Fy Fz
N1 -2.873 -0.407 -0.777 -68.3 638.7 -88.4
C2 -1.950 0.503 -0.373 268.5 53.0 78.6
O3 -2.068 1.725 -0.233 -73.5 -176.5 -46.0
C4 -0.507 -0.123 -0.102 -127.1 204.2 -105.5
C5 0.516 0.527 -1.070 -61.0 -95.0 -2.0
C6 1.874 -0.144 -0.860 4.8 41.5 -124.8
C7 2.224 -0.302 0.574 1.1 -11.8 -24.2
C8 1.353 -0.187 1.568 -53.6 16.5 15.0
C9 -0.102 0.119 1.315 68.7 82.0 26.6
Cl10 -1.068 -0.862 2.408 -61.8 -59.2 53.1
H11 -3.783 0.009 -0.804 -54.0 -46.5 -14.6
H12 -2.738 -1.294 -0.593 60.0 -503.2 104.7
H13 -0.537 -1.147 -0.296 -2.1 -179.5 -23.5
H14 0.570 1.572 -0.816 2.3 45.8 -11.7
H15 0.151 0.405 -2.122 36.3 21.6 82.6
H16 2.633 0.468 -1.386 -17.0 -25.8 37.3
H17 1.902 -1.112 -1.393 -3.9 17.9 34.2
H18 3.245 -0.542 0.768 50.6 -13.0 31.6
H19 1.629 -0.326 2.608 9.7 6.1 -12.7
H20 -0.356 1.152 1.585 20.3 -17.2 -9.7